Proton affinities of Cc1scnc1C=NO, calculated (isolated molecules, 298.15 K, machine-learned potential, ±0.5 kcal/mol)

{"ion_formed": "Cc1sc[nH+]c1C=NO", "atom": "N", "proton_affinity_kcal_per_mol": 221.3}